Calculated conformers of C=CCN/C=C/F (gas phase, atoms numbered as in the SMILES, hydrogens last, from a machine-learned potential, ±0.4 kJ/mol):

{"conformer": "1", "shape": "C1-C2-C3-N4 120°; C2-C3-N4-C5 -178°; C3-N4-C5-C6 -11°", "relative_energy_kj_per_mol": 0.0}
{"conformer": "2", "shape": "C1-C2-C3-N4 11°; C2-C3-N4-C5 179°; C3-N4-C5-C6 12°", "relative_energy_kj_per_mol": 2.0}
{"conformer": "3", "shape": "C1-C2-C3-N4 2°; C2-C3-N4-C5 72°; C3-N4-C5-C6 6°", "relative_energy_kj_per_mol": 4.3}
{"conformer": "4", "shape": "C1-C2-C3-N4 -123°; C2-C3-N4-C5 -71°; C3-N4-C5-C6 -13°", "relative_energy_kj_per_mol": 4.5}
{"conformer": "5", "shape": "C1-C2-C3-N4 119°; C2-C3-N4-C5 169°; C3-N4-C5-C6 12°", "relative_energy_kj_per_mol": 4.9}

15
C=CCN/C=C/F conformer 1, 0.0 kJ/mol
C -1.18 2.43 0.62
C -0.57 1.70 -0.30
C 0.22 0.47 0.00
N -0.36 -0.67 -0.68
C 0.23 -1.92 -0.47
C 1.40 -2.13 0.13
F 1.90 -3.38 0.18
H -1.13 2.16 1.67
H -1.74 3.32 0.36
H -0.63 1.98 -1.35
H 0.27 0.31 1.09
H 1.24 0.58 -0.36
H -1.37 -0.70 -0.60
H -0.30 -2.76 -0.89
H 2.04 -1.40 0.59

15
C=CCN/C=C/F conformer 2, 2.0 kJ/mol
C 2.16 -1.38 0.40
C 1.00 -1.60 -0.22
C -0.15 -0.64 -0.27
N 0.20 0.67 0.22
C -0.79 1.65 0.20
C -2.09 1.44 -0.03
F -2.96 2.47 0.07
H 2.94 -2.13 0.37
H 2.35 -0.48 0.95
H 0.84 -2.53 -0.75
H -0.96 -1.03 0.36
H -0.55 -0.60 -1.29
H 1.07 1.00 -0.16
H -0.47 2.65 0.43
H -2.57 0.51 -0.28

15
C=CCN/C=C/F conformer 3, 4.3 kJ/mol
C 0.14 0.75 -1.77
C -0.75 -0.16 -1.39
C -0.58 -1.13 -0.25
N 0.64 -1.04 0.51
C 0.84 0.03 1.38
C -0.05 0.97 1.69
F 0.25 1.87 2.66
H 1.07 0.88 -1.24
H -0.06 1.40 -2.61
H -1.69 -0.25 -1.93
H -0.65 -2.14 -0.65
H -1.41 -1.02 0.45
H 1.47 -1.31 0.01
H 1.80 0.04 1.88
H -1.03 1.11 1.27

15
C=CCN/C=C/F conformer 4, 4.5 kJ/mol
C 1.46 0.29 -2.10
C 0.50 0.17 -1.19
C 0.59 0.76 0.19
N 0.44 -0.21 1.26
C -0.82 -0.77 1.49
C -1.98 -0.34 0.99
F -3.13 -0.92 1.40
H 2.37 0.85 -1.89
H 1.37 -0.16 -3.08
H -0.39 -0.40 -1.42
H -0.17 1.53 0.33
H 1.56 1.25 0.31
H 1.17 -0.90 1.26
H -0.83 -1.59 2.19
H -2.14 0.45 0.27